Geometry (computed, gas phase, Å, at the energy minimum)

C=CCOC(=O)[C@H]1SCOC[C@H]1[Si](C)(C)CC(F)F, C12H20F2O3SSi:

Rotational constants (GHz): 0.382, 0.214, 0.165

39
C12H20F2O3SSi
S -1.526 -2.024 1.977
H -3.508 2.083 -1.454
H -0.026 -0.607 3.210
C 2.238 -2.507 -0.382
H 0.219 3.260 -0.061
H -0.129 -0.389 -2.347
H 1.480 2.034 -2.553
F 2.144 3.671 -1.657
C 2.714 -3.156 0.874
C 3.229 -4.383 0.896
H 2.357 -3.171 -1.233
O -1.778 0.449 3.005
C -1.594 0.371 0.550
Si -1.174 1.422 -0.976
F 0.230 3.570 -2.703
H 3.313 -4.972 -0.009
H -1.469 -1.604 -0.329
C -1.035 -1.057 0.505
O 1.257 -0.403 0.900
H -2.684 0.251 0.512
H -2.364 3.273 -2.088
H -2.741 3.240 -0.367
H 2.759 -1.568 -0.565
H 1.132 1.754 -0.125
C -1.289 1.118 1.847
O 0.818 -2.237 -0.325
C 0.427 2.380 -0.675
H -0.819 0.882 -3.361
C -2.578 2.615 -1.247
H -1.869 -0.308 -2.602
H -0.214 1.279 1.956
H -1.427 -1.164 4.169
H -1.790 2.085 1.844
C 1.098 2.843 -1.931
C -0.972 0.296 -2.454
C 0.465 -1.164 0.393
H 3.584 -4.829 1.813
H 2.630 -2.573 1.782
C -1.109 -0.759 3.212

COCC(=S)c1ccco1, C7H8O2S:

Rotational constants (GHz): 1.549, 0.980, 0.671

18
C7H8O2S
H -3.833 0.574 -1.038
C 1.561 -0.650 1.871
H 2.048 0.294 -1.202
H 2.539 1.127 0.289
H -2.712 -1.841 -1.660
H 0.597 -0.198 2.117
C -2.817 0.229 -0.988
C -0.700 0.504 -0.547
O 1.734 -0.771 0.472
C -0.846 -0.785 -0.996
H 2.357 -0.041 2.308
H 1.604 -1.653 2.283
C 0.460 1.246 -0.134
S 0.421 2.820 0.294
C -2.224 -0.959 -1.287
O -1.915 1.126 -0.541
H -0.054 -1.507 -1.081
C 1.779 0.486 -0.162

CO/C=C/C=C/C=C/CO, C8H12O2:

Rotational constants (GHz): 7.383, 0.301, 0.295

22
C8H12O2
C 1.641 3.288 -2.340
H -0.129 1.266 -2.067
O 2.968 3.187 -2.850
H -0.317 -1.300 1.871
C 0.495 1.395 -1.187
H 0.879 0.610 0.799
H 2.052 2.514 -0.318
C -1.873 -2.346 0.885
C 1.414 2.374 -1.184
C -0.922 -1.401 0.980
H 0.905 3.085 -3.124
H 3.131 2.260 -3.036
H -1.609 -2.280 3.526
H -1.876 -4.037 3.632
H -2.480 -2.448 -0.004
H -0.420 -3.405 2.826
H 1.533 4.330 -2.040
O -2.217 -3.266 1.808
H -1.285 -0.594 -0.999
C 0.262 0.488 -0.084
C -0.672 -0.483 -0.109
C -1.481 -3.236 3.017